# Electron affinities of radicals, calculated (gas phase, 298.15 K, ±2 kJ/mol)

| radical | anion | electron affinity (kJ/mol) |
| --- | --- | --- |
| [CH2]C(=O)NC1CCCC(C(C)(C)C)O1 | [CH2-]C(=O)NC1CCCC(C(C)(C)C)O1 | 163.5 |
| CC(=O)[N]C1CCCC(C(C)(C)C)O1 | CC(=O)[N-]C1CCCC(C(C)(C)C)O1 | 285.2 |